Computed conformers (gas phase, atoms numbered as in the SMILES, hydrogens last, ±0.004 eV)

COc1ccc(C2=CCCC2)cc1:

{"conformer": "1", "shape": "C1-O2-C3-C4 179°; C5-C6-C7-C8 16°", "relative_energy_ev": 0.000}
{"conformer": "2", "shape": "C1-O2-C3-C4 180°; C5-C6-C7-C8 -160°", "relative_energy_ev": 0.009}

COc1ccc2cc([C@H](N)CC[C@@H]3C[C@H]3P(C)C)ncc2c1:

{"conformer": "1", "shape": "C1-O2-C3-C4 -180°; C7-C8-C9-N10 -134°; C8-C9-N10-H30 -53°; C8-C9-C11-C12 -176°; C9-C11-C12-C13 51°", "relative_energy_ev": 0.000}
{"conformer": "2", "shape": "C1-O2-C3-C4 179°; C7-C8-C9-N10 -121°; C8-C9-N10-H30 -57°; C8-C9-C11-C12 -58°; C9-C11-C12-C13 -177°", "relative_energy_ev": 0.039}
{"conformer": "3", "shape": "C1-O2-C3-C4 180°; C7-C8-C9-N10 13°; C8-C9-N10-H30 68°; C8-C9-C11-C12 66°; C9-C11-C12-C13 -169°", "relative_energy_ev": 0.063}
{"conformer": "4", "shape": "C1-O2-C3-C4 -179°; C7-C8-C9-N10 23°; C8-C9-N10-H30 163°; C8-C9-C11-C12 -59°; C9-C11-C12-C13 -59°", "relative_energy_ev": 0.078}
{"conformer": "5", "shape": "C1-O2-C3-C4 2°; C7-C8-C9-N10 63°; C8-C9-N10-H30 -62°; C8-C9-C11-C12 -58°; C9-C11-C12-C13 -178°", "relative_energy_ev": 0.128}